## Computed vibrations (isolated molecules, harmonic)

### COc1ncccc1-c1ccccc1, C12H11NO

Frequencies (harmonic, cm-1): 51, 81, 101, 111, 183, 218, 233, 301, 316, 353, 411, 452, 520, 555, 582, 618, 624, 632, 709, 741, 766, 793, 815, 852, 858, 933, 965, 988, 989, 1005, 1013, 1024, 1056, 1062, 1097, 1102, 1135, 1173, 1185, 1202, 1210, 1252, 1288, 1306, 1329, 1341, 1357, 1442, 1478, 1487, 1494, 1507, 1510, 1538, 1619, 1632, 1638, 1654, 3056, 3135, 3166, 3177, 3180, 3184, 3187, 3194, 3205, 3214, 3217
Zero-point energy: 127.0 kcal/mol
Entropy at 298.15 K (vibrations below 60 cm^-1 counted as 60): 442.2 J/(mol K)
Rotational constants (GHz): 1.295, 0.503, 0.385

### O[C@@H](c1ccccc1)[C@@H]1CCC[C@@]23CCCC[C@@H]2CC[C@H]13, C20H28O

Frequencies (harmonic, cm-1): 27, 45, 62, 74, 112, 134, 171, 195, 201, 210, 220, 268, 277, 286, 299, 325, 356, 381, 394, 407, 412, 453, 461, 496, 505, 548, 579, 583, 609, 618, 627, 684, 690, 714, 778, 799, 821, 823, 849, 857, 864, 874, 885, 906, 926, 929, 934, 942, 977, 991, 1006, 1007, 1014, 1018, 1024, 1040, 1046, 1053, 1064, 1081, 1086, 1089, 1100, 1106, 1130, 1136, 1145, 1155, 1172, 1176, 1195, 1199, 1217, 1226, 1235, 1242, 1252, 1264, 1287, 1289, 1306, 1310, 1314, 1321, 1330, 1343, 1348, 1350, 1360, 1365, 1370, 1373, 1374, 1382, 1384, 1389, 1393, 1396, 1409, 1420, 1485, 1487, 1489, 1491, 1492, 1499, 1502, 1507, 1510, 1520, 1530, 1634, 1652, 2985, 3004, 3008, 3017, 3021, 3023, 3025, 3026, 3027, 3032, 3036, 3052, 3059, 3062, 3071, 3074, 3077, 3080, 3083, 3088, 3090, 3121, 3165, 3179, 3188, 3196, 3207, 3826
Zero-point energy: 278.0 kcal/mol
Entropy at 298.15 K (vibrations below 60 cm^-1 counted as 60): 563.6 J/(mol K)
Rotational constants (GHz): 0.672, 0.183, 0.175

### CP(C)/C=C/C=C\[Si](C)(C)C, C9H19PSi

Frequencies (harmonic, cm-1): 30, 33, 54, 94, 125, 131, 151, 162, 167, 174, 184, 204, 216, 218, 230, 240, 255, 295, 315, 389, 442, 546, 616, 676, 681, 692, 700, 704, 707, 729, 777, 781, 802, 830, 844, 863, 864, 878, 890, 922, 966, 976, 1025, 1078, 1203, 1271, 1288, 1288, 1295, 1312, 1327, 1330, 1395, 1456, 1460, 1460, 1467, 1468, 1469, 1470, 1477, 1477, 1482, 1585, 1651, 3026, 3027, 3027, 3028, 3031, 3107, 3108, 3109, 3111, 3112, 3114, 3115, 3116, 3120, 3121, 3126, 3128, 3131, 3169
Zero-point energy: 158.8 kcal/mol
Entropy at 298.15 K (vibrations below 60 cm^-1 counted as 60): 545.9 J/(mol K)
Rotational constants (GHz): 1.634, 0.329, 0.310